**Bond strengths of O=C=NCS (calculated, gas phase, 298.15 K, machine-learned potential, ±1.7 kJ/mol)**

bond: radicals formed | bond dissociation enthalpy (kJ/mol)
C-S: [CH2]N=C=O + sulfanyl radical ([SH]) | 282
C-N: [N]=C=O + [CH2]S | 352
S-H: O=C=NC[S] + hydrogen atom ([H]) | 365
C-H: O=C=N[CH]S + hydrogen atom ([H]) | 376